Distorted molecules, calculated positions (Å) and forces (kcal/mol/Å, ±0.2). Atoms in the order of the SMILES, hydrogens last

CC(=O)O[C@H](CN(C)C)C(F)(F)F

Energy above the relaxed shape: 26.6 kcal/mol

25
positions, forces
C -2.010 0.147 -2.576 9.7 7.0 3.5
C -0.920 -0.525 -1.804 21.6 14.0 9.4
O -0.892 -1.683 -1.487 15.2 46.9 -5.2
O 0.248 0.545 -1.428 -148.1 -61.6 -78.6
C 1.065 -0.099 -0.611 66.2 17.1 41.7
C 0.832 0.480 0.775 12.9 -7.8 13.3
N -0.441 0.045 1.317 -1.0 -0.5 -1.3
C -0.839 0.912 2.414 -1.4 -0.6 -0.5
C -0.389 -1.337 1.769 -0.3 1.1 -0.1
C 2.388 0.354 -1.195 17.0 -9.7 18.3
F 2.560 -0.110 -2.431 0.0 -0.8 -1.3
F 2.492 1.684 -1.246 1.0 -1.0 0.1
F 3.399 -0.100 -0.445 11.2 -0.6 0.6
H -2.589 0.761 -1.887 0.7 0.4 0.8
H -2.652 -0.603 -3.023 1.1 -1.5 0.7
H -1.590 0.801 -3.336 0.8 0.1 0.7
H 1.074 -1.187 -0.606 -7.5 -1.2 -6.6
H 1.677 0.210 1.426 -0.8 0.3 4.6
H 0.814 1.566 0.682 0.5 -1.2 -1.5
H -0.129 0.880 3.254 0.5 0.0 0.2
H -0.914 1.939 2.063 0.2 0.0 -0.1
H -1.816 0.601 2.781 0.1 0.2 0.4
H -1.362 -1.616 2.170 -0.2 -0.2 0.3
H -0.174 -2.002 0.935 0.5 0.1 0.8
H 0.367 -1.483 2.554 0.1 -0.4 -0.2

CC#Cc1ccncc1

Energy above the relaxed shape: 234.4 kcal/mol

16
positions, forces
C 2.994 0.645 -1.993 -257.0 388.8 -24.7
C 1.850 0.535 -1.032 -148.2 -40.4 28.3
C 0.628 0.229 -0.526 523.4 151.0 -287.2
C -0.310 -0.068 0.075 -458.3 -133.3 265.6
C -0.441 -0.200 1.652 148.2 38.3 -182.9
C -1.384 -0.688 2.284 -144.1 -60.2 -306.9
N -2.728 -0.768 1.780 45.8 -11.6 -90.8
C -2.753 -0.641 0.410 -13.3 -12.8 3.4
C -1.658 -0.348 -0.560 53.2 -31.1 311.0
H 3.519 1.650 -1.637 -9.6 -41.7 5.4
H 2.866 1.166 -2.957 -17.0 -41.5 -5.1
H 3.548 0.040 -1.814 275.5 -304.0 58.0
H 0.468 -0.081 2.106 50.8 16.8 27.2
H -1.568 -0.566 3.092 -43.6 33.6 420.2
H -3.794 -0.869 0.049 28.8 14.5 -3.4
H -1.771 -0.173 -1.450 -34.6 33.5 -218.0

COc1ccc([C@H]2CC[C@@H](C(N)=O)C2=O)cc1

Energy above the relaxed shape: 3.7 kcal/mol

32
positions, forces
C 4.876 -2.049 -1.244 0.5 0.0 0.0
O 3.736 -1.501 -1.874 0.0 0.0 -0.2
C 2.737 -1.065 -1.062 0.0 0.2 0.9
C 2.755 -1.148 0.325 0.8 -0.3 -0.1
C 1.666 -0.668 1.055 -0.5 0.0 -0.2
C 0.565 -0.104 0.431 0.6 -0.2 0.0
C -0.600 0.418 1.219 0.1 0.6 -3.1
C -0.911 1.914 1.079 4.7 14.5 -50.9
C -2.380 2.036 1.499 0.1 0.2 -2.4
C -3.036 0.804 0.889 -0.3 0.7 0.0
C -3.535 1.053 -0.541 0.6 1.0 -0.4
N -4.014 -0.058 -1.153 -0.1 -1.1 0.5
O -3.523 2.154 -1.054 -0.3 -0.6 0.4
C -1.928 -0.247 0.858 -0.3 -1.3 -0.4
O -2.089 -1.408 0.565 0.4 1.3 0.3
C 0.566 -0.029 -0.968 -0.5 0.1 0.6
C 1.632 -0.502 -1.707 0.0 -0.2 -0.4
H 5.356 -1.314 -0.594 0.0 -0.3 -0.1
H 4.620 -2.935 -0.660 -0.1 0.1 -0.2
H 5.557 -2.326 -2.042 -0.4 0.1 0.3
H 3.595 -1.579 0.849 -0.5 0.2 -0.2
H 1.687 -0.743 2.135 0.0 0.1 -0.1
H -0.445 0.190 2.279 0.1 0.4 0.6
H -0.794 2.245 -0.069 -6.0 -16.6 57.7
H -0.242 2.529 1.676 0.3 0.8 -2.4
H -2.842 2.952 1.143 0.0 0.0 0.0
H -2.465 1.995 2.586 0.5 0.0 0.2
H -3.879 0.410 1.457 0.1 0.0 0.0
H -4.238 0.018 -2.129 -0.1 0.1 -0.1
H -3.770 -0.961 -0.779 -0.1 0.5 -0.3
H -0.282 0.403 -1.487 0.2 -0.2 0.1
H 1.634 -0.450 -2.786 0.0 0.0 0.0

CS(=O)(=O)[C@H]1C[C@@H]1OC(F)(F)F

Energy above the relaxed shape: 19.8 kcal/mol

19
positions, forces
C -0.854 -2.171 -0.194 0.5 0.5 0.4
S -1.408 -0.909 0.906 0.3 -5.2 0.0
O -2.836 -0.867 0.860 0.0 1.4 -0.1
O -0.727 -1.073 2.160 0.1 1.3 -0.1
C -0.782 0.556 0.177 3.9 2.6 -0.1
C -0.427 1.698 1.100 3.7 8.4 -10.1
C 0.649 0.921 0.446 18.6 -7.6 -27.6
O 1.417 1.490 -0.688 -139.0 151.0 199.5
C 1.951 0.775 -1.467 79.8 -110.7 -115.7
F 2.578 1.523 -2.349 16.6 1.0 -23.8
F 1.082 -0.009 -2.118 -6.2 -22.0 -19.7
F 2.835 -0.038 -0.886 19.8 -22.7 -1.4
H -1.222 -3.109 0.216 -0.2 0.0 0.2
H -1.281 -1.995 -1.177 0.1 0.1 -0.3
H 0.232 -2.168 -0.227 -0.2 0.1 -0.2
H -1.198 0.795 -0.790 0.3 0.4 0.1
H -0.625 2.686 0.717 -2.3 0.3 0.4
H -0.563 1.543 2.159 3.1 0.1 0.1
H 1.251 0.257 1.049 0.8 0.8 -1.6

FCC1=NOCC1

Energy above the relaxed shape: 61.7 kcal/mol

13
positions, forces
F 1.686 0.974 1.690 7.4 11.9 0.8
C 1.245 1.546 0.511 -85.9 26.2 -1.8
C 0.069 0.664 0.037 15.3 56.4 29.8
N -1.233 1.023 -0.057 173.0 54.9 40.8
O -1.775 0.012 -0.523 -189.7 -103.4 -63.1
C -1.251 -1.330 -0.335 70.2 92.9 -121.0
C 0.326 -0.734 -0.256 -97.3 -75.5 34.3
H 2.064 1.586 -0.203 -0.9 0.5 1.6
H 0.717 2.596 0.665 38.5 -42.9 1.3
H -1.704 -1.730 0.477 -21.3 -33.5 58.9
H -1.531 -1.801 -1.364 15.9 7.7 51.6
H 0.639 -1.483 0.417 37.5 6.3 35.9
H 0.683 -1.029 -1.155 37.4 -1.4 -69.1

CC[C@H]1CC[C@H](B(O)O)C1

Energy above the relaxed shape: 26.4 kcal/mol

25
positions, forces
C 0.447 -2.835 1.413 -78.2 -5.0 -14.1
C 1.078 -2.057 0.324 49.3 -5.7 -56.6
C 0.820 -0.566 0.343 -36.1 -5.6 -27.2
C 1.585 0.288 -0.684 10.0 -29.7 -2.6
C 0.789 1.541 -0.789 4.6 61.1 -0.1
C -0.664 1.136 -0.894 30.3 -78.0 -15.0
B -1.732 2.072 -0.456 -86.9 60.3 28.1
O -1.629 3.034 0.624 -60.2 -39.0 -69.0
O -3.025 2.011 -1.077 109.1 -55.6 -16.4
C -0.681 -0.274 0.069 19.5 76.3 -2.7
H -0.726 -2.794 1.275 49.1 1.8 12.7
H 0.704 -2.453 2.369 2.1 8.6 21.5
H 0.662 -3.884 1.392 9.3 -12.1 -2.8
H 2.205 -2.159 0.383 -23.0 -4.4 -2.5
H 0.787 -2.471 -0.718 9.2 13.4 36.1
H 1.019 -0.214 1.328 9.5 10.7 20.0
H 2.613 0.422 -0.342 0.4 3.0 -6.6
H 1.586 -0.222 -1.667 2.8 1.4 9.8
H 0.962 2.135 0.150 -3.1 -8.0 -14.5
H 1.041 2.258 -1.644 0.4 -25.4 24.3
H -0.827 0.802 -1.964 -1.9 5.0 27.6
H -0.785 2.988 0.966 61.5 1.0 28.2
H -3.595 2.581 -0.682 -58.6 58.9 40.8
H -1.193 -0.050 1.007 -4.4 -3.7 -3.7
H -1.198 -1.001 -0.475 -14.9 -29.4 -15.3